**Computed proton affinities (gas phase, 298.15 K, machine-learned potential, ±0.02 eV)**

**O=P(O)(O)OC=CBr**

{"ion_formed": "OP(O)(=[OH+])OC=CBr", "atom": "O", "proton_affinity_ev": 8.769}
{"ion_formed": "O=P(O)(O)[OH+]C=CBr", "atom": "O", "proton_affinity_ev": 7.526}
{"ion_formed": "O=P(O)([OH2+])OC=CBr", "atom": "O", "proton_affinity_ev": 7.507}

**COCCPF**

{"ion_formed": "COCC[PH2+]F", "atom": "P", "proton_affinity_ev": 9.240}
{"ion_formed": "C[OH+]CCPF", "atom": "O", "proton_affinity_ev": 8.551}

**CC(N)CC1CC1**

{"ion_formed": "CC([NH3+])CC1CC1", "atom": "N", "proton_affinity_ev": 9.765}

**N=CN**

{"ion_formed": "NC=[NH2+]", "atom": "N", "proton_affinity_ev": 9.822}

**CCN=CCN(C)C**

{"ion_formed": "CCN=CC[NH+](C)C", "atom": "N", "proton_affinity_ev": 10.223}
{"ion_formed": "CC[NH+]=CCN(C)C", "atom": "N", "proton_affinity_ev": 10.108}

**ON=Cn1cc(F)nn1**

{"ion_formed": "ON=Cn1cc(F)[nH+]n1", "atom": "N", "proton_affinity_ev": 8.902}
{"ion_formed": "ON=Cn1cc(F)n[nH+]1", "atom": "N", "proton_affinity_ev": 8.561}
{"ion_formed": "O[NH+]=Cn1cc(F)nn1", "atom": "N", "proton_affinity_ev": 8.434}

**CNC(=O)C(C)S**

{"ion_formed": "CNC(=[OH+])C(C)S", "atom": "O", "proton_affinity_ev": 9.172}
{"ion_formed": "CNC(=O)C(C)[SH2+]", "atom": "S", "proton_affinity_ev": 8.412}

**NC1CCC(C=NO)C1**

{"ion_formed": "[NH3+]C1CCC(C=NO)C1", "atom": "N", "proton_affinity_ev": 10.033}
{"ion_formed": "NC1CCC(C=N[OH2+])C1", "atom": "O", "proton_affinity_ev": 8.244}